## Conformers (computed, isolated molecules, atoms numbered as in the SMILES, hydrogens last, machine-learned potential, ±0.004 eV)

### NC(=O)[C@H](Br)CCOc1ccccc1

conformer: shape, ΔE (eV)
1: H15-N1-C2-O3 176°; N1-C2-C4-Br5 8°; C2-C4-C6-C7 -170°; C4-C6-C7-O8 58°; C6-C7-O8-C9 -179°, 0.000
2: H15-N1-C2-O3 -163°; N1-C2-C4-Br5 -55°; C2-C4-C6-C7 -174°; C4-C6-C7-O8 59°; C6-C7-O8-C9 -178°, 0.007
3: H15-N1-C2-O3 -164°; N1-C2-C4-Br5 -71°; C2-C4-C6-C7 -69°; C4-C6-C7-O8 -61°; C6-C7-O8-C9 178°, 0.009

### Clc1ccc(C/N=C/c2ccco2)cc1

1: C4-C5-C6-N7 -45°; C5-C6-N7-C8 -122°; N7-C8-C9-C10 -1°, 0.000
2: C4-C5-C6-N7 -53°; C5-C6-N7-C8 -121°; N7-C8-C9-C10 -1°, 0.001
3: C4-C5-C6-N7 -155°; C5-C6-N7-C8 125°; N7-C8-C9-C10 179°, 0.025
4: C4-C5-C6-N7 2°; C5-C6-N7-C8 125°; N7-C8-C9-C10 -178°, 0.027